## Calculated vibrations (isolated molecules, harmonic)

### O=Cc1ccc(CF)nn1, C6H5FN2O

Harmonic vibrations (cm^-1): 47, 85, 156, 165, 257, 292, 364, 406, 481, 528, 635, 658, 760, 789, 857, 861, 1013, 1028, 1048, 1061, 1080, 1120, 1180, 1231, 1265, 1276, 1373, 1383, 1417, 1474, 1504, 1606, 1627, 1764, 3000, 3075, 3130, 3211, 3229
Zero-point energy: 66.4 kcal/mol
Entropy at 298.15 K (vibrations below 60 cm^-1 counted as 60): 386.1 J/(mol K)
Rotational constants (GHz): 4.377, 0.712, 0.615

### O=Cc1ccc(COc2cscn2)c(F)c1, C11H8FNO2S

Harmonic vibrations (cm^-1): 16, 31, 41, 79, 148, 163, 197, 212, 229, 268, 310, 334, 422, 453, 463, 502, 528, 557, 585, 608, 661, 675, 694, 715, 719, 762, 793, 818, 836, 871, 895, 912, 952, 975, 987, 1019, 1043, 1070, 1130, 1162, 1185, 1210, 1262, 1278, 1290, 1313, 1334, 1370, 1411, 1417, 1446, 1467, 1490, 1540, 1575, 1629, 1668, 1755, 2936, 3078, 3130, 3181, 3208, 3216, 3239, 3275
Zero-point energy: 106.8 kcal/mol
Entropy at 298.15 K (vibrations below 60 cm^-1 counted as 60): 490.3 J/(mol K)
Rotational constants (GHz): 0.913, 0.247, 0.222

### O=Cc1ccc(OC(=O)n2ncnn2)cc1, C9H6N4O3

Harmonic vibrations (cm^-1): 22, 34, 54, 74, 106, 164, 177, 200, 214, 320, 351, 396, 422, 452, 506, 521, 631, 652, 672, 714, 718, 759, 797, 824, 845, 866, 893, 906, 966, 983, 995, 1023, 1027, 1034, 1118, 1125, 1172, 1188, 1193, 1229, 1256, 1285, 1319, 1326, 1336, 1402, 1414, 1454, 1505, 1544, 1640, 1653, 1758, 1869, 2936, 3182, 3205, 3218, 3228, 3299
Zero-point energy: 94.6 kcal/mol
Entropy at 298.15 K (vibrations below 60 cm^-1 counted as 60): 479.6 J/(mol K)
Rotational constants (GHz): 2.408, 0.212, 0.201